Electron affinities of radicals, computed (isolated molecules, 298.15 K, machine-learned potential, ±0.5 kcal/mol)

| radical | anion | electron affinity (kcal/mol) |
| --- | --- | --- |
| C=CC=CCO[O] | C=CC=CCO[O-] | 33.6 |
| C=CCC=CCO[O] | C=CCC=CCO[O-] | 32.7 |
| [CH2]C(=O)CC=CCOO | [CH2-]C(=O)CC=CCOO | 59.3 |
| CC(=O)[CH]C=CCOO | CC(=O)[CH-]C=CCOO | 52.2 |
| CC(=O)CC=CCO[O] | CC(=O)CC=CCO[O-] | 39.0 |
| CC(C)(C)C=CCO[O] | CC(C)(C)C=CCO[O-] | 30.8 |